Computed bond dissociation enthalpy by substituent (isolated molecules, 298.15 K, from a machine-learned potential, ±1.9 kJ/mol)

substituent	molecule	product	bond dissociation enthalpy (kJ/mol)
dimethylamino	CN(C)NC(=S)NN	CN(C)[NH] + NN[C]=S	308.7
methylthio	CSNC(=S)NN	CS[NH] + NN[C]=S	304.5
methoxycarbonyl	COC(=O)NC(=S)NN	COC([NH])=O + NN[C]=S	418.6
trifluoromethyl	NNC(=S)NC(F)(F)F	NN[C]=S + [NH]C(F)(F)F	378.9
trimethylsilyl	C[Si](C)(C)NC(=S)NN	C[Si](C)(C)[NH] + NN[C]=S	425.0
ethynyl	C#CNC(=S)NN	C#C[NH] + NN[C]=S	311.0
benzyl	NNC(=S)NCc1ccccc1	NN[C]=S + [NH]Cc1ccccc1	384.0
H	NNC(N)=S	NN[C]=S + [NH2]	391.8

substituent	molecule	product	bond dissociation enthalpy (kJ/mol)
H	C#CCCC	C#CCC[CH2] + [H]	425.1
propynyl	C#CCCCC#CC	C#CCC[CH]C#CC + [H]	373.9
propargyl	C#CCCCCC#C	C#CC[CH]CCC#C + [H]	419.4
benzyl	C#CCCCCc1ccccc1	C#CCC[CH]Cc1ccccc1 + [H]	416.1
amino	C#CCCCN	C#CCC[CH]N + [H]	384.4
isopropyl	C#CCCCC(C)C	C#CCC[CH]C(C)C + [H]	415.7
chloromethyl	C#CCCCCCl	C#CCC[CH]CCl + [H]	413.2
methoxymethyl	C#CCCCCOC	C#CCC[CH]COC + [H]	419.7

substituent	molecule	product	bond dissociation enthalpy (kJ/mol)
acetoxy	CC(=O)OCC(N)CCO	CC(=O)OC[CH]N + [CH2]CO	344.8
methylsulfonyl	CS(=O)(=O)CC(N)CCO	CS(=O)(=O)C[CH]N + [CH2]CO	340.3
fluoro	NC(CF)CCO	N[CH]CF + [CH2]CO	353.3
ethyl	CCCC(N)CCO	CCC[CH]N + [CH2]CO	350.8
methyl	CCC(N)CCO	CC[CH]N + [CH2]CO	359.8
tert-butyl	CC(C)(C)CC(N)CCO	CC(C)(C)C[CH]N + [CH2]CO	346.8
acetamido	CC(=O)NCC(N)CCO	CC(=O)NC[CH]N + [CH2]CO	352.3
methoxycarbonyl	COC(=O)CC(N)CCO	COC(=O)C[CH]N + [CH2]CO	357.8